Conformers, computed (isolated molecules, atoms numbered as in the SMILES, hydrogens last, ±0.004 eV)

C=Cc1nsc(CC)n1

{"conformer": "1", "shape": "C1-C2-C3-N4 180°; S5-C6-C7-C8 115°", "delta_e_ev": 0.000}
{"conformer": "2", "shape": "C1-C2-C3-N4 180°; S5-C6-C7-C8 -179°", "delta_e_ev": 0.019}
{"conformer": "3", "shape": "C1-C2-C3-N4 -1°; S5-C6-C7-C8 116°", "delta_e_ev": 0.041}
{"conformer": "4", "shape": "C1-C2-C3-N4 0°; S5-C6-C7-C8 180°", "delta_e_ev": 0.065}

17
C=Cc1nsc(CC)n1 conformer 1, 0.000 eV
C -1.839 0.360 2.618
C -1.169 1.393 2.104
C -0.437 1.319 0.843
N 0.198 2.384 0.390
S 0.909 1.968 -1.033
C 0.319 0.359 -0.964
C 0.610 -0.689 -1.988
C 1.441 -1.827 -1.400
N -0.392 0.159 0.112
H -2.368 0.455 3.555
H -1.865 -0.591 2.106
H -1.133 2.351 2.603
H 1.125 -0.236 -2.834
H -0.343 -1.072 -2.353
H 2.406 -1.460 -1.053
H 0.922 -2.274 -0.556
H 1.616 -2.596 -2.150

17
C=Cc1nsc(CC)n1 conformer 2, 0.019 eV
C 0.889 0.937 -2.822
C 0.577 -0.349 -2.649
C 0.146 -0.901 -1.369
N -0.154 -2.181 -1.274
S -0.598 -2.474 0.285
C -0.357 -0.836 0.756
C -0.583 -0.324 2.144
C -0.320 1.169 2.269
N 0.045 -0.109 -0.249
H 0.833 1.635 -1.999
H 1.204 1.303 -3.788
H 0.628 -1.059 -3.462
H 0.059 -0.884 2.826
H -1.610 -0.556 2.433
H 0.708 1.403 2.003
H -0.969 1.733 1.604
H -0.499 1.493 3.292

17
C=Cc1nsc(CC)n1 conformer 3, 0.041 eV
C 3.363 -1.687 0.207
C 2.082 -1.488 0.526
C 1.326 -0.299 0.129
N 1.875 0.686 -0.557
S 0.716 1.818 -0.808
C -0.481 0.924 0.028
C -1.899 1.358 0.196
C -2.862 0.400 -0.501
N 0.003 -0.205 0.478
H 3.878 -2.582 0.520
H 3.909 -0.955 -0.371
H 1.525 -2.213 1.101
H -2.018 2.370 -0.191
H -2.114 1.391 1.264
H -2.665 0.367 -1.571
H -2.746 -0.604 -0.101
H -3.891 0.721 -0.351

17
C=Cc1nsc(CC)n1 conformer 4, 0.065 eV
C -0.791 -1.014 -3.511
C -0.954 -0.460 -2.308
C 0.054 -0.515 -1.248
N 1.213 -1.121 -1.408
S 2.054 -0.964 -0.006
C 0.799 -0.075 0.760
C 0.868 0.443 2.164
C -0.388 1.197 2.570
N -0.219 0.087 -0.043
H -1.566 -0.946 -4.259
H 0.118 -1.542 -3.759
H -1.860 0.069 -2.049
H 1.745 1.087 2.252
H 1.041 -0.401 2.835
H -0.558 2.046 1.913
H -1.262 0.553 2.506
H -0.293 1.557 3.592

CC(=O)N[C@@H]1C(=O)OC[C@@H]1C1CC1

{"conformer": "1", "shape": "C1-C2-N4-C5 177°; C2-N4-C5-C6 -174°; C9-C10-C11-C12 86°", "delta_e_ev": 0.000}
{"conformer": "2", "shape": "C1-C2-N4-C5 174°; C2-N4-C5-C6 -174°; C9-C10-C11-C12 86°", "delta_e_ev": 0.002}
{"conformer": "3", "shape": "C1-C2-N4-C5 173°; C2-N4-C5-C6 -171°; C9-C10-C11-C12 -27°", "delta_e_ev": 0.053}
{"conformer": "4", "shape": "C1-C2-N4-C5 173°; C2-N4-C5-C6 -171°; C9-C10-C11-C12 45°", "delta_e_ev": 0.062}

CNc1cc(NC(=O)[C@@H]2CCCCN2)ccc1B(O)O

{"conformer": "1", "shape": "C1-N2-C3-C4 10°; C4-C5-N6-C7 -179°; C5-N6-C7-O8 -1°; N6-C7-C9-C10 153°; C16-C17-B18-O19 -172°; C7 on C9 equatorial; hydrogen bond N2-H···O19 1.95 Å; hydrogen bond N6-H···N14 2.11 Å", "delta_e_ev": 0.000}
{"conformer": "2", "shape": "C1-N2-C3-C4 7°; C4-C5-N6-C7 -1°; C5-N6-C7-O8 0°; N6-C7-C9-C10 96°; C16-C17-B18-O19 -177°; C7 on C9 equatorial; hydrogen bond N2-H···O19 1.97 Å; hydrogen bond N6-H···N14 2.13 Å", "delta_e_ev": 0.066}
{"conformer": "3", "shape": "C1-N2-C3-C4 13°; C4-C5-N6-C7 -179°; C5-N6-C7-O8 -1°; N6-C7-C9-C10 153°; C16-C17-B18-O19 -176°; C7 on C9 equatorial; hydrogen bond N2-H···O19 1.97 Å; hydrogen bond N6-H···N14 2.11 Å", "delta_e_ev": 0.134}
{"conformer": "4", "shape": "C1-N2-C3-C4 -6°; C4-C5-N6-C7 1°; C5-N6-C7-O8 -1°; N6-C7-C9-C10 -98°; C16-C17-B18-O19 178°; C7 on C9 equatorial; hydrogen bond N2-H···O19 1.98 Å", "delta_e_ev": 0.209}